Geometry (calculated, gas phase, Å, at the energy minimum):

**N#CCSc1nnn[nH]1, C3H3N5S**

12
N#CCSc1nnn[nH]1
H 1.525 -1.316 -2.249
S -0.883 -0.017 -0.892
N 1.625 -1.009 -1.298
C 0.750 -0.419 -0.468
N -3.820 1.490 0.553
N 2.614 -0.692 0.535
C -1.334 0.703 0.716
H -1.218 -0.047 1.493
C -2.720 1.144 0.632
N 1.345 -0.210 0.686
H -0.679 1.543 0.933
N 2.795 -1.171 -0.640

Rotational constants (GHz): 5.769, 0.702, 0.628

**N#CCc1c(OC(F)(F)F)coc1NN, C7H6F3N3O2**

21
N#CCc1c(OC(F)(F)F)coc1NN
O 1.321 -2.029 -0.475
F 3.044 -3.140 0.185
N -2.638 0.265 2.610
H -2.626 1.882 -1.606
H -1.687 3.217 -1.549
H 0.453 -0.187 2.346
F 2.676 -1.224 1.101
C 2.596 -1.922 -0.036
H 1.013 -0.309 -2.837
C -0.333 -0.580 1.700
C -0.644 0.919 -0.399
H -0.287 -1.667 1.768
N -2.252 2.595 -0.988
C 0.667 -0.830 -0.694
C -0.144 -0.157 0.277
C -1.623 -0.138 2.231
H -1.911 1.850 0.841
C 0.600 -0.156 -1.859
N -1.404 2.005 -0.017
O -0.210 0.932 -1.681
F 3.388 -1.326 -0.920

Rotational constants (GHz): 1.051, 0.382, 0.301